Tautomeric equilibria, calculated (isolated molecules, 298.15 K, ±1.4 to 3 kJ/mol)

tautomer A,tautomer B,ΔH (A to B) (kJ/mol),ΔG (A to B) (kJ/mol)
CC(=O)CNS(=O)(=O)c1cccc(C(C)=O)c1,C=C(O)CNS(=O)(=O)c1cccc(C(=C)O)c1,101,104
CC(=O)CNS(=O)(=O)c1cccc(C(C)=O)c1,CC(=O)c1cccc(S(=O)(=O)NC=C(C)O)c1,34,34
CC(=O)CNS(=O)(=O)c1cccc(C(C)=O)c1,C=C(O)CNS(=O)(=O)c1cccc(C(C)=O)c1,54,55
CC(=O)CNS(=O)(=O)c1cccc(C(C)=O)c1,C=C(O)c1cccc(S(=O)(=O)NC=C(C)O)c1,93,92
Fc1cscc1S,FC1=CSCC1=S,43,46
CS(=O)(=O)c1nc2ccc(Cl)cc2[nH]1,CS(=O)(=O)c1nc2cc(Cl)ccc2[nH]1,1,0
C=CCC=COCC(=C)O,C=CCC=COC=C(C)O,-10,-13
C=CCC=COCC(=C)O,C=CCC=COCC(C)=O,-44,-46
O=C(O)COC(=O)CC(F)(F)F,O=C(O)COC(O)=CC(F)(F)F,98,99
O=C(O)COC(=O)CC(F)(F)F,OC(O)=COC(O)=CC(F)(F)F,205,202
O=C(O)COC(=O)CC(F)(F)F,O=C(CC(F)(F)F)OC=C(O)O,108,109
O=CCCP(=O)(O)O,O=P(O)(O)CC=CO,25,24
Sc1ccc(Br)cn1,S=c1ccc(Br)c[nH]1,14,15
CC(=O)Oc1cccc(CCBr)c1,C=C(O)Oc1cccc(CCBr)c1,103,105